Geometry (computed, isolated molecules, Å, at the energy minimum)

**NC(=O)[C@@H]1CCC[C@H]([C@H](O)Br)C1, C8H14BrNO2**

26
NC(=O)[C@@H]1CCC[C@H]([C@H](O)Br)C1
H -1.58 0.67 -0.67
H 0.42 -1.92 1.18
H 1.26 -2.53 -0.24
C 0.86 -1.63 0.22
C -0.26 -1.05 -0.65
N -1.73 -2.40 -2.03
H 0.73 1.56 -0.80
O -1.30 3.00 -0.03
H 2.44 -0.38 -0.52
H -1.28 -2.01 -2.83
H -1.69 3.77 0.38
H -0.60 2.37 1.81
C 1.96 -0.60 0.43
C -0.80 0.25 -0.04
H -2.50 -3.04 -2.16
O -1.96 -2.50 0.21
H 2.23 1.41 1.16
C 0.31 1.28 0.17
H 0.14 -0.82 -1.64
Br 1.10 3.95 0.98
C -0.28 2.53 0.78
H -1.26 0.00 0.92
C -1.39 -2.05 -0.77
C 1.42 0.69 1.04
H 1.02 0.48 2.03
H 2.74 -1.02 1.08

Rotational constants (GHz): 1.538, 0.286, 0.256

**NC(=O)[C@@H]1CCC[C@@H]([C@@H](O)c2cnn[nH]2)C1, C10H16N4O2**

32
NC(=O)[C@@H]1CCC[C@@H]([C@@H](O)c2cnn[nH]2)C1
C -0.39 -1.91 -0.05
H 1.02 -3.29 -2.03
N 2.86 -3.15 -1.15
H -2.43 -0.65 1.27
H -2.02 2.24 -1.16
H -2.58 -0.23 -0.43
N 3.25 -2.60 -0.03
C 2.17 -2.07 0.60
O 0.49 3.10 1.58
C -0.02 1.94 -0.47
H 2.26 -1.57 1.55
C -0.54 -0.42 0.25
H -3.18 1.71 0.95
H 1.08 0.14 -1.07
H -1.94 -2.22 -1.18
C 0.06 0.45 -0.85
C 1.05 -2.29 -0.17
H 2.71 2.04 1.49
H -0.84 -2.48 0.77
C -2.13 1.44 0.84
N 1.54 -2.96 -1.23
H 0.36 2.53 -1.31
H 0.01 -0.24 1.18
H 2.43 1.13 0.05
O -0.99 -2.30 -1.28
H -1.52 3.37 0.10
C -2.00 -0.04 0.48
C -1.47 2.33 -0.22
H -1.65 1.63 1.80
C 0.86 2.31 0.72
H -0.51 0.30 -1.77
N 2.08 1.73 0.77

Rotational constants (GHz): 0.882, 0.374, 0.293

**NC(=O)[C@@H]1CCC[C@@H](/C=N/c2ccccc2)C1, C14H18N2O**

35
NC(=O)[C@@H]1CCC[C@@H](/C=N/c2ccccc2)C1
H 0.42 -1.08 1.44
C 2.74 0.29 1.94
H 1.27 -3.39 -0.57
N -1.16 0.34 -0.84
H 1.56 0.11 -1.13
C -0.75 0.30 0.37
C -2.78 2.17 -0.55
C -2.41 0.94 -1.09
H 3.30 -1.57 -0.93
C -3.28 0.28 -1.97
H 4.47 -0.69 1.10
H 0.79 -1.45 -1.03
C 2.74 -1.31 -0.02
H 3.32 1.08 2.43
C 2.63 -2.60 0.78
H 0.82 1.17 2.38
C -4.90 2.06 -1.71
H 1.74 -4.42 0.73
C 1.38 -0.73 -0.45
C 0.59 -0.24 0.75
C -4.02 2.73 -0.86
H 3.77 0.56 0.07
H -2.98 -0.66 -2.40
N 1.73 -3.51 0.31
C -4.52 0.84 -2.26
C 1.38 0.83 1.51
H -5.20 0.32 -2.92
H -5.85 2.50 -1.95
H 2.61 -0.51 2.67
H -4.29 3.69 -0.44
H -2.09 2.70 0.09
H -1.38 0.67 1.19
O 3.30 -2.83 1.76
H 1.52 1.69 0.85
C 3.53 -0.26 0.75

Rotational constants (GHz): 1.226, 0.192, 0.174

**NC(=O)[C@@H]1CCC[C@@H](/C=N\c2ccccc2)C1, C14H18N2O**

35
NC(=O)[C@@H]1CCC[C@@H](/C=N\c2ccccc2)C1
H -2.97 1.95 3.87
H -2.78 0.08 2.27
C 0.87 -1.46 0.43
H -2.16 4.73 0.72
C -2.74 2.16 2.84
H -2.65 4.29 3.10
H -1.24 -1.17 -1.21
N -2.28 0.28 -0.33
C -2.18 2.66 0.16
C -2.57 3.47 2.41
H -1.98 2.85 -0.88
H 0.69 0.13 -2.51
H -0.12 0.27 1.22
C -2.63 1.10 1.94
H 1.82 1.14 0.14
C 0.11 -0.14 0.24
H 0.64 -2.30 -1.55
C 2.30 -3.23 -0.58
N 2.02 -4.34 -1.31
H 1.71 -1.29 1.11
C 1.45 -2.01 -0.88
H 0.23 -2.20 0.90
C -2.34 1.35 0.60
H 3.17 -0.74 -0.94
C 2.31 -0.95 -1.58
H 0.40 1.79 -0.68
C 0.98 0.88 -0.51
H 2.15 1.07 -2.30
O 3.19 -3.20 0.25
C 1.52 0.33 -1.82
C -1.20 -0.37 -0.48
H 2.59 -5.15 -1.18
H 1.30 -4.34 -2.01
C -2.29 3.71 1.06
H 2.69 -1.35 -2.52

Rotational constants (GHz): 1.189, 0.209, 0.200